**Conformers (computed, gas phase, atoms numbered as in the SMILES, hydrogens last, machine-learned potential, ±0.004 eV)**

C=C(C)/C=C\[C@H]1C[C@@H]1F:

conformer: shape, energy above the lowest (eV)
- 1: C1-C2-C4-C5 -179°; C4-C5-C6-C7 145°, 0.000
- 2: C1-C2-C4-C5 44°; C4-C5-C6-C7 158°, 0.002
- 3: C1-C2-C4-C5 -36°; C4-C5-C6-C7 -120°, 0.062
- 4: C1-C2-C4-C5 38°; C4-C5-C6-C7 47°, 0.067
- 5: C1-C2-C4-C5 -79°; C4-C5-C6-C7 -18°, 0.156

C=C(C)/C=C/[C@H]1C[C@@H]1N(C)C:

- 1: C1-C2-C4-C5 -179°; C4-C5-C6-C7 16°; C7-C8-N9-C10 -154°, 0.000
- 2: C1-C2-C4-C5 179°; C4-C5-C6-C7 -96°; C7-C8-N9-C10 -154°, 0.014
- 3: C1-C2-C4-C5 37°; C4-C5-C6-C7 14°; C7-C8-N9-C10 84°, 0.122

C=C(C)/C=C\[C@H]1C[C@H]1N(C)C:

- 1: C1-C2-C4-C5 -45°; C4-C5-C6-C7 133°; C7-C8-N9-C10 -82°, 0.000
- 2: C1-C2-C4-C5 -42°; C4-C5-C6-C7 132°; C7-C8-N9-C10 155°, 0.000
- 3: C1-C2-C4-C5 46°; C4-C5-C6-C7 157°; C7-C8-N9-C10 153°, 0.001
- 4: C1-C2-C4-C5 -179°; C4-C5-C6-C7 143°; C7-C8-N9-C10 -83°, 0.001

C=C(C)/C=C/[C@H]1C[C@H]1Oc1ccccc1:

- 1: C1-C2-C4-C5 179°; C4-C5-C6-C7 144°; C7-C8-O9-C10 149°; C8-O9-C10-C11 -1°, 0.000
- 2: C1-C2-C4-C5 180°; C4-C5-C6-C7 144°; C7-C8-O9-C10 151°; C8-O9-C10-C11 175°, 0.001
- 3: C1-C2-C4-C5 179°; C4-C5-C6-C7 25°; C7-C8-O9-C10 -79°; C8-O9-C10-C11 -1°, 0.116

C=C(C)/C=C/[C@H]1C[C@@H]1Oc1ccccc1:

- 1: C1-C2-C4-C5 180°; C4-C5-C6-C7 152°; C7-C8-O9-C10 -149°; C8-O9-C10-C11 4°, 0.000
- 2: C1-C2-C4-C5 180°; C4-C5-C6-C7 0°; C7-C8-O9-C10 -151°; C8-O9-C10-C11 1°, 0.037
- 3: C1-C2-C4-C5 -179°; C4-C5-C6-C7 -79°; C7-C8-O9-C10 -151°; C8-O9-C10-C11 -176°, 0.064
- 4: C1-C2-C4-C5 -180°; C4-C5-C6-C7 19°; C7-C8-O9-C10 81°; C8-O9-C10-C11 -180°, 0.067
- 5: C1-C2-C4-C5 180°; C4-C5-C6-C7 -98°; C7-C8-O9-C10 82°; C8-O9-C10-C11 0°, 0.091

C=C(C)/C=C/[C@H]1C[C@H]1SC:

- 1: C1-C2-C4-C5 -180°; C4-C5-C6-C7 146°; C7-C8-S9-C10 146°, 0.000
- 2: C1-C2-C4-C5 179°; C4-C5-C6-C7 146°; C7-C8-S9-C10 -74°, 0.049
- 3: C1-C2-C4-C5 179°; C4-C5-C6-C7 -7°; C7-C8-S9-C10 143°, 0.077
- 4: C1-C2-C4-C5 180°; C4-C5-C6-C7 30°; C7-C8-S9-C10 -77°, 0.116